A distorted molecule, calculated positions (Å), relaxed positions (Å), forces (eV/Å, ±0.009) and work on the way back, half of force times distance (eV). Atoms in the order of the SMILES, hydrogens last

CC(C)(C)CC(=O)OC(=O)CCl

25
positions, relaxed positions, forces, work
C 1.327 0.876 1.228 1.327 0.876 1.228 0.124 -0.116 -0.148 0.000
C 0.922 1.190 -0.210 0.922 1.190 -0.210 -0.773 1.737 0.601 0.000
C 1.921 0.795 -1.199 1.931 0.578 -1.179 0.153 -7.416 0.792 0.813
C 0.883 2.703 -0.408 0.883 2.703 -0.408 -0.615 0.619 0.521 0.000
C -0.499 0.658 -0.501 -0.499 0.658 -0.501 0.126 -0.062 -0.123 0.000
C -0.641 -0.810 -0.240 -0.641 -0.810 -0.240 0.047 -0.048 -0.027 0.000
O -0.261 -1.702 -0.944 -0.261 -1.702 -0.944 -0.027 0.012 -0.002 0.000
O -1.222 -1.042 0.988 -1.222 -1.042 0.988 0.001 -0.002 0.008 0.000
C -1.660 -2.313 1.295 -1.660 -2.313 1.295 -0.006 0.012 -0.014 0.000
O -1.451 -2.763 2.378 -1.451 -2.763 2.378 0.008 0.000 0.014 0.000
C -2.468 -3.048 0.250 -2.468 -3.048 0.250 0.005 0.003 -0.020 0.000
Cl -3.565 -1.981 -0.650 -3.565 -1.981 -0.650 0.002 -0.005 0.008 0.000
H 1.398 -0.199 1.401 1.398 -0.199 1.401 0.015 0.012 -0.031 0.000
H 2.302 1.312 1.442 2.302 1.312 1.442 0.018 0.014 0.015 0.000
H 0.607 1.282 1.939 0.607 1.282 1.939 -0.011 0.011 -0.057 0.000
H 2.923 0.989 -0.985 2.923 0.989 -0.985 1.414 1.116 0.264 0.000
H 1.983 -0.505 -1.077 1.983 -0.505 -1.077 -0.040 3.152 -0.383 0.000
H 1.665 0.807 -2.212 1.665 0.807 -2.212 -0.429 0.862 -1.469 0.000
H 0.570 2.956 -1.423 0.570 2.956 -1.423 0.004 -0.034 0.037 0.000
H 1.871 3.132 -0.243 1.871 3.132 -0.243 -0.021 -0.031 0.017 0.000
H 0.188 3.172 0.290 0.188 3.172 0.290 -0.028 0.150 0.001 0.000
H -0.731 0.819 -1.553 -0.731 0.819 -1.553 -0.017 0.002 -0.010 0.000
H -1.221 1.196 0.111 -1.221 1.196 0.111 0.059 0.012 -0.003 0.000
H -1.796 -3.513 -0.463 -1.796 -3.513 -0.463 -0.007 0.004 0.006 0.000
H -3.061 -3.794 0.765 -3.061 -3.794 0.765 -0.001 -0.002 0.004 0.000

Sum of the work: 0.813 eV. Energy above the relaxed shape: 0.961 eV